Heats of reaction, calculated (isolated molecules, 298.15 K, machine-learned potential, ±3 kJ/mol)

| reaction | type | heat of reaction (kJ/mol) | Gibbs energy of reaction (kJ/mol) |
| --- | --- | --- | --- |
| CC(=O)CCOC(C)=S + chlorine (ClCl) = CC(=O)CCOC(=S)CCl + hydrogen chloride (Cl) | chlorination of a saturated carbon | -102 | -99 |
| CC(=O)CCOC(C)=S + methylamine (CN) = CN=C(C)CCOC(C)=S + water (O) | imine formation with methylamine | 1 | 6 |
| CC(=S)OCB(O)O + chlorine (ClCl) = CC(=S)OC(Cl)B(O)O + hydrogen chloride (Cl) | chlorination of a saturated carbon | -121 | -115 |
| CC(=S)OCB(O)O + chlorine (ClCl) = OB(O)COC(=S)CCl + hydrogen chloride (Cl) | chlorination of a saturated carbon | -105 | -100 |
| CC(=S)OCBr + methane (C) = ethane (CC) + S=COCBr | exchange of groups with methane | 40 | 38 |
| CC(=S)OCBr + chlorine (ClCl) = S=C(CCl)OCBr + hydrogen chloride (Cl) | chlorination of a saturated carbon | -98 | -95 |
| CC(=S)OCC#N + chlorine (ClCl) = N#CCOC(=S)CCl + hydrogen chloride (Cl) | chlorination of a saturated carbon | -96 | -93 |
| CC(=S)OCC#N + water (O) = CC(=S)OCC(N)=O | addition of water to the C≡N bond | -93 | -46 |
| CC(=S)OCC(=O)O = COC(C)=S + carbon dioxide (O=C=O) | loss of carbon dioxide | -35 | -80 |
| CC(=S)OCC(=O)O + chlorine (ClCl) = CC(=S)OC(Cl)C(=O)O + hydrogen chloride (Cl) | chlorination of a saturated carbon | -103 | -100 |
| CC(=S)OCC(C)(C)C + methane (C) = ethane (CC) + CC(C)(C)COC=S | exchange of groups with methane | 37 | 36 |
| CC(=S)OCC(C)(C)C + chlorine (ClCl) = CC(=S)OCC(C)(C)CCl + hydrogen chloride (Cl) | chlorination of a saturated carbon | -120 | -116 |